**Bonds broken and formed (computed, isolated molecules, 298.15 K, bond dissociation enthalpies in kcal/mol, from a machine-learned potential, ±0.5 kcal/mol)**

Fc1ccc(Cl)cc1 + N → NF + Clc1ccccc1: ΔH 50.5 kcal/mol
  broken: F-C in Fc1ccc(Cl)cc1 126.4, N-H in N 107.2
  formed: F-N in NF 69.7, C-H in Clc1ccccc1 113.4

N#CCc1ccc([N+](=O)[O-])cc1 + OO → N#CO + O=[N+]([O-])c1ccc(CO)cc1: ΔH -42.9 kcal/mol
  broken: C-C in N#CCc1ccc([N+](=O)[O-])cc1 105.0, O-O in OO 50.1
  formed: C-O in N#CO 117.6, C-O in O=[N+]([O-])c1ccc(CO)cc1 80.4

N#Cc1ccc(CCl)cc1 + ClCl → N#Cc1ccc(CCl)c(Cl)c1 + Cl: ΔH -28.0 kcal/mol
  broken: C-H in N#Cc1ccc(CCl)cc1 113.8, Cl-Cl in ClCl 57.8
  formed: C-Cl in N#Cc1ccc(CCl)c(Cl)c1 96.6, H-Cl in Cl 103.0

NC(=O)c1ccc(Cl)cc1 + CCl → CC(=O)c1ccc(Cl)cc1 + NCl: ΔH 35.2 kcal/mol
  broken: C-N in NC(=O)c1ccc(Cl)cc1 98.1, C-Cl in CCl 83.6
  formed: C-C in CC(=O)c1ccc(Cl)cc1 85.2, N-Cl in NCl 61.3

NC(=O)c1ccc(S)cc1 + CCl → Cc1ccc(S)cc1 + NC(=O)Cl: ΔH -3.0 kcal/mol
  broken: C-C in NC(=O)c1ccc(S)cc1 101.5, C-Cl in CCl 83.6
  formed: C-C in Cc1ccc(S)cc1 103.7, C-Cl in NC(=O)Cl 84.4

NC(=O)c1ccc([N+](=O)[O-])cc1 + C → Cc1cc(C(N)=O)ccc1[N+](=O)[O-] + [H][H]: ΔH 11.6 kcal/mol
  broken: C-H in NC(=O)c1ccc([N+](=O)[O-])cc1 115.7, C-H in C 104.7
  formed: C-C in Cc1cc(C(N)=O)ccc1[N+](=O)[O-] 104.7, H-H in [H][H] 104.1